# Computed effects of one substituent (gas phase, 298.15 K, machine-learned potential, ±2 kJ/mol)

## Bond dissociation enthalpy

substituent: molecule, product, bond dissociation enthalpy (kJ/mol)
ethynyl: C#CCC(C)N, C#C[CH]C(C)N + [H], 378
methylthio: CSCC(C)N, CS[CH]C(C)N + [H], 393
cyano: CC(N)CC#N, CC(N)[CH]C#N + [H], 394
carbamoyl: CC(N)CC(N)=O, CC(N)[CH]C(N)=O + [H], 402
carboxy: CC(N)CC(=O)O, CC(N)[CH]C(=O)O + [H], 403
cyclopropyl: CC(N)CC1CC1, CC(N)[CH]C1CC1 + [H], 411
tert-butyl: CC(N)CC(C)(C)C, CC(N)[CH]C(C)(C)C + [H], 412
acetoxy: CC(=O)OCC(C)N, CC(=O)O[CH]C(C)N + [H], 413
ethyl: CCCC(C)N, CC[CH]C(C)N + [H], 416
bromo: CC(N)CBr, CC(N)[CH]Br + [H], 417
aminomethyl: CC(N)CCN, CC(N)[CH]CN + [H], 417
trifluoromethyl: CC(N)CC(F)(F)F, CC(N)[CH]C(F)(F)F + [H], 428

methylsulfonyl: CS(=O)(=O)C1CCN(N)C1, CS(=O)(=O)C1[CH]CN(N)C1 + [H], 405
tert-butyl: CC(C)(C)C1CCN(N)C1, CC(C)(C)C1[CH]CN(N)C1 + [H], 408
formyl: NN1CCC(C=O)C1, NN1C[CH]C(C=O)C1 + [H], 408
chloro: NN1CCC(Cl)C1, NN1C[CH]C(Cl)C1 + [H], 409
cyclopropyl: NN1CCC(C2CC2)C1, NN1C[CH]C(C2CC2)C1 + [H], 409
amino: NC1CCN(N)C1, NC1[CH]CN(N)C1 + [H], 409
ethyl: CCC1CCN(N)C1, CCC1[CH]CN(N)C1 + [H], 409
phenyl: NN1CCC(c2ccccc2)C1, NN1C[CH]C(c2ccccc2)C1 + [H], 409
isopropyl: CC(C)C1CCN(N)C1, CC(C)C1[CH]CN(N)C1 + [H], 410
aminomethyl: NCC1CCN(N)C1, NCC1[CH]CN(N)C1 + [H], 410
carboxy: NN1CCC(C(=O)O)C1, NN1C[CH]C(C(=O)O)C1 + [H], 412
acetamido: CC(=O)NC1CCN(N)C1, CC(=O)NC1[CH]CN(N)C1 + [H], 413

## Hydrogenation of the C=N bond with [H][H]

substituent: molecule, product, reaction enthalpy (kJ/mol)
trifluoromethyl: N=C(CC(F)(F)F)C(F)(F)F, NC(CC(F)(F)F)C(F)(F)F, -125
H: N=CCC(F)(F)F, NCCC(F)(F)F, -107
bromo: N=C(Br)CC(F)(F)F, NC(Br)CC(F)(F)F, -106
benzyl: N=C(Cc1ccccc1)CC(F)(F)F, NC(Cc1ccccc1)CC(F)(F)F, -96
hydroxy: N=C(O)CC(F)(F)F, NC(O)CC(F)(F)F, -65
methoxy: COC(=N)CC(F)(F)F, COC(N)CC(F)(F)F, -61
amino: N=C(N)CC(F)(F)F, NC(N)CC(F)(F)F, -58